**Computed reaction thermochemistry (gas phase, 298.15 K, machine-learned potential, ±0.02 eV)**

| reaction | ΔH (eV) | Gibbs energy of reaction (eV) | log10 K |
| --- | --- | --- | --- |
| Cc1ccc(C2C3C=CC32)cc1 + hydrogen, [H][H] = Cc1ccc(C2C3CCC32)cc1 | -1.790 | -1.403 | 23.7 |
| Cc1ccc(C2C3C=CC32)cc1 + hydrogen bromide, Br = Cc1ccc(C2C3CC(Br)C32)cc1 | -1.328 | -0.853 | 14.4 |
| Cc1ccc(C2C3C=CC32)cc1 + hydrogen chloride, Cl = Cc1ccc(C2C3CC(Cl)C32)cc1 | -1.239 | -0.770 | 13.0 |
| Cc1ccc(C2C3C=CC32)cc1 + nitric acid, O[N+](=O)[O-] = Cc1ccc(C2C3C=CC32)cc1[N+](=O)[O-] + water, O | -1.259 | -1.162 | 19.6 |
| Cc1ccc(C2C3C=CC32)cc1 + hydrogen, [H][H] = Cc1ccc(C2CC=CC2)cc1 | -2.987 | -2.620 | 44.3 |
| Cc1ccc(C2C3C=CC32)cc1 + nitric acid, O[N+](=O)[O-] = Cc1ccc(C2C3C=CC32)c([N+](=O)[O-])c1 + water, O | -1.233 | -1.160 | 19.6 |
| Cc1ccc(C2C3C=CC32)cc1 + water, O = Cc1ccc(C2C3CC(O)C32)cc1 | -1.057 | -0.543 | 9.2 |
| Cc1ccc(C2C3C=CC32)cc1 + bromine, BrBr = Cc1ccc(C2C3C(Br)C(Br)C23)cc1 | -1.876 | -1.367 | 23.1 |
| ClC1C2C=CC12 + water, O = OC1C2C=CC12 + hydrogen chloride, Cl | 0.189 | 0.210 | -3.5 |
| ClC1C2C=CC12 + chlorine, ClCl = ClC1(Cl)C2C=CC21 + hydrogen chloride, Cl | -1.097 | -1.068 | 18.1 |
| ClC1C2C=CC12 + hydrogen, [H][H] = ClC1C2CCC12 | -1.816 | -1.424 | 24.1 |
| ClC1C2C=CC12 + hydrogen chloride, Cl = ClC1CC2C(Cl)C12 | -1.194 | -0.722 | 12.2 |
| ClC1C2C=CC12 + hydrogen, [H][H] = ClC1CC=CC1 | -3.116 | -2.742 | 46.3 |
| ClC1C2C=CC12 + bromine, BrBr = ClC1C2C(Br)C(Br)C12 | -1.740 | -1.249 | 21.1 |
| ClC1C2C=CC12 + hydrogen bromide, Br = ClC1C2CC(Br)C12 | -1.271 | -0.798 | 13.5 |
| ClCC1C2C=CC21 + hydrogen chloride, Cl = ClCC1C2CC(Cl)C12 | -1.271 | -0.805 | 13.6 |
| ClCC1C2C=CC21 + hydrogen, [H][H] = ClCC1C2CCC12 | -1.791 | -1.407 | 23.8 |
| ClCC1C2C=CC21 + hydrogen, [H][H] = ClCCC1C=CC1 | -1.984 | -1.638 | 27.7 |
| ClCC1C2C=CC21 + hydrogen, [H][H] = ClCC1CC=CC1 | -3.067 | -2.687 | 45.4 |
| ClCC1C2C=CC21 + chlorine, ClCl = ClCC1(Cl)C2C=CC21 + hydrogen chloride, Cl | -1.235 | -1.201 | 20.3 |
| ClCC1C2C=CC21 + water, O = OCC1C2C=CC21 + hydrogen chloride, Cl | 0.262 | 0.286 | -4.8 |
| ClCC1C2C=CC21 + hydrogen bromide, Br = ClCC1C2CC(Br)C12 | -1.356 | -0.887 | 15.0 |
| ClCC1C2C=CC21 + chlorine, ClCl = ClCC1C2C=CC21Cl + hydrogen chloride, Cl | -1.202 | -1.184 | 20.0 |